Calculated positions (Å), relaxed molecules. Atoms in the order of the SMILES, hydrogens last

O=C(CCCl)/N=C/c1ccc(Cl)cc1:

Bonds of each atom but hydrogen, with their lengths:
O1: C2 1.206
C2: O1 1.206, C3 1.510, N6 1.413
C3: C2 1.510, C4 1.513, H15 1.094, H16 1.088
C4: C3 1.513, Cl5 1.789, H17 1.084, H18 1.086
Cl5: C4 1.789
N6: C2 1.413, C7 1.278
C7: N6 1.278, C8 1.461, H19 1.092
C8: C7 1.461, C9 1.393, C14 1.398
C9: C8 1.393, C10 1.389, H20 1.082
C10: C9 1.389, C11 1.388, H21 1.080
C11: C10 1.388, Cl12 1.727, C13 1.393
Cl12: C11 1.727
C13: C11 1.393, C14 1.384, H22 1.079
C14: C8 1.398, C13 1.384, H23 1.080

Angles: O1–C2–C3 123°, O1–C2–N6 123°, C3–C2–N6 113°, C2–C3–C4 113°, C3–C4–Cl5 111°, C2–N6–C7 116°, N6–C7–C8 122°, C7–C8–C9 119°, C7–C8–C14 121°, C9–C8–C14 120°, C8–C9–C10 121°, C9–C10–C11 119°, C10–C11–Cl12 119°, C10–C11–C13 121°, Cl12–C11–C13 119°, C11–C13–C14 119°, C8–C14–C13 120°

23
O=C(CCCl)/N=C/c1ccc(Cl)cc1
O -0.978 3.094 -1.162
C -1.304 2.292 -0.322
C -2.654 2.299 0.354
C -3.237 0.912 0.517
Cl -3.439 0.125 -1.077
N -0.429 1.304 0.184
C 0.161 0.578 -0.686
C 1.126 -0.456 -0.320
C 1.684 -1.248 -1.321
C 2.601 -2.244 -1.010
C 2.955 -2.436 0.318
Cl 4.091 -3.673 0.722
C 2.411 -1.654 1.335
C 1.496 -0.667 1.012
H -2.522 2.733 1.349
H -3.315 2.944 -0.221
H -2.583 0.272 1.099
H -4.221 0.947 0.974
H -0.048 0.703 -1.750
H 1.399 -1.087 -2.352
H 3.035 -2.865 -1.779
H 2.709 -1.825 2.358
H 1.059 -0.048 1.782

NCN(C=O)COC(F)(F)F:

Bonds of each atom but hydrogen, with their lengths:
N1: C2 1.436, H12 1.010, H13 1.009
C2: N1 1.436, N3 1.471, H14 1.086, H15 1.088
N3: C2 1.471, C4 1.367, C6 1.415
C4: N3 1.367, O5 1.210, H16 1.100
O5: C4 1.210
C6: N3 1.415, O7 1.451, H17 1.087, H18 1.084
O7: C6 1.451, C8 1.340
C8: O7 1.340, F9 1.318, F10 1.337, F11 1.339
F9: C8 1.318
F10: C8 1.337
F11: C8 1.339

Angles: N1–C2–N3 116°, C2–N3–C4 118°, C2–N3–C6 120°, C4–N3–C6 121°, N3–C4–O5 124°, N3–C6–O7 113°, C6–O7–C8 116°, O7–C8–F9 108°, O7–C8–F10 112°, O7–C8–F11 113°, F9–C8–F10 109°, F9–C8–F11 108°, F10–C8–F11 106°

18
NCN(C=O)COC(F)(F)F
N -0.092 2.277 -0.155
C -1.185 1.348 -0.214
N -0.829 -0.056 -0.469
C -0.400 -0.394 -1.722
O -0.373 0.379 -2.653
C -0.663 -0.947 0.617
O 0.457 -0.601 1.473
C 1.643 -1.123 1.130
F 2.544 -0.716 2.002
F 1.627 -2.460 1.129
F 2.041 -0.748 -0.092
H 0.378 2.318 -1.048
H 0.580 2.010 0.549
H -1.855 1.653 -1.013
H -1.727 1.363 0.729
H -0.095 -1.447 -1.809
H -0.541 -1.964 0.252
H -1.509 -0.890 1.293